# Electron affinities of radicals (computed, isolated molecules, 298.15 K, ±0.5 kcal/mol)

radical,anion,electron affinity (kcal/mol)
C#CC(C[CH]C#N)(OC)OC,C#CC(C[CH-]C#N)(OC)OC,38.0
OC([S])c1ccco1,OC([S-])c1ccco1,60.9
OCCC(O)[S],OCCC(O)[S-],63.1
OC([S])c1ccncc1,OC([S-])c1ccncc1,66.8
[O]C(S)CCO,[O-]C(S)CCO,71.9
[C]#CC(CCC#N)(OC)OC,[C-]#CC(CCC#N)(OC)OC,88.1